## Calculated bonds broken and formed (isolated molecules, 298.15 K, bond dissociation enthalpies in kJ/mol, machine-learned potential, ±2 kJ/mol)

CSc1csc(C#N)n1 + Br -> CSc1csc(Br)n1 + C#N; broken C-C in CSc1csc(C#N)n1 534, Br-H in Br 365; formed C-Br in CSc1csc(Br)n1 327, C-H in C#N 528; ΔH 899 - 855 = 44 kJ/mol

O=CCN=CCC(=O)O + N -> NC(=O)O + CC=NCC=O; broken C-C in O=CCN=CCC(=O)O 337, N-H in N 449; formed C-N in NC(=O)O 435, C-H in CC=NCC=O 381; ΔH 786 - 816 = -30 kJ/mol

CC(Br)CS + ClCl -> CC(Br)C(S)Cl + Cl; broken C-H in CC(Br)CS 386, Cl-Cl in ClCl 242; formed C-Cl in CC(Br)C(S)Cl 308, H-Cl in Cl 431; ΔH 628 - 739 = -111 kJ/mol